Computed torsional energies of CC(=O)[C@@H]1COCO1 (gas phase, the rest relaxed at each angle, atoms numbered as in the SMILES, hydrogens last, machine-learned potential, ±0.004 eV)

| C1-C2-C4-C5 angle (degrees) | energy (eV) |
| --- | --- |
| 0 | 0.229 |
| 30 | 0.138 |
| 60 | 0.044 |
| 90 | 0.002 |
| 120 | 0.002 |
| 150 | 0.023 |
| 180 | 0.077 |
| 210 | 0.169 |
| 240 | 0.123 |
| 270 | 0.122 |
| 300 | 0.137 |
| 330 | 0.225 |